## Reaction enthalpies from bond strengths, computed (gas phase, 298.15 K, bond dissociation enthalpies in kJ/mol, from a machine-learned potential, ±2 kJ/mol)

CC(=O)CC(C)c1ccccc1 + hydrogen, [H][H] → CC(CC=O)c1ccccc1 + methane, C: ΔH -20.8 kJ/mol
  broken: C-C in CC(=O)CC(C)c1ccccc1 354.4, H-H in hydrogen, [H][H] 435.4
  formed: C-H in CC(CC=O)c1ccccc1 372.6, C-H in methane, C 438.0

CCNS(=O)(=O)CF + hydrogen, [H][H] → hydrogen fluoride, F + CCNS(C)(=O)=O: ΔH -113.4 kJ/mol
  broken: F-C in CCNS(=O)(=O)CF 456.4, H-H in hydrogen, [H][H] 435.4
  formed: F-H in hydrogen fluoride, F 570.3, C-H in CCNS(C)(=O)=O 434.9

COC(=O)c1cc(C)cc(SC)c1 + water, O → methyl hydroperoxide, COO + CSc1cc(C)cc(C=O)c1: ΔH 351.2 kJ/mol
  broken: O-C in COC(=O)c1cc(C)cc(SC)c1 420.1, O-H in water, O 496.4
  formed: O-O in methyl hydroperoxide, COO 184.3, C-H in CSc1cc(C)cc(C=O)c1 381.0